Bond dissociation enthalpies (computed, gas phase, 298.15 K, ±2 kJ/mol)

**O=Cc1ccc(C(F)(F)F)o1**

bond: radicals formed | bond dissociation enthalpy (kJ/mol)
C-C: formyl radical ([CH]=O) + FC(F)(F)c1cc[c]o1 | 442
C-C: O=Cc1cc[c]o1 + F[C](F)F | 477
C-F: O=Cc1ccc([C](F)F)o1 + fluorine atom ([F]) | 484
C-H: O=[C]c1ccc(C(F)(F)F)o1 + hydrogen atom ([H]) | 385
C-H: O=Cc1[c]cc(C(F)(F)F)o1 + hydrogen atom ([H]) | 510
C-H: O=Cc1c[c]c(C(F)(F)F)o1 + hydrogen atom ([H]) | 508

**C=CCC(=O)C=CCS**

C-C: vinyl radical ([CH]=C) + [CH2]C(=O)C=CCS | 395
C-C: allyl radical ([CH2]C=C) + O=[C]C=CCS | 286
C-C: C=CC[C]=O + [CH]=CCS | 403
C-C: [CH]=CC(=O)CC=C + [CH2]S | 397
C-S: [CH2]C=CC(=O)CC=C + sulfanyl radical ([SH]) | 239
C-H: [CH]=CCC(=O)C=CCS + hydrogen atom ([H]) | 465
C-H: C=[C]CC(=O)C=CCS + hydrogen atom ([H]) | 455
C-H: C=C[CH]C(=O)C=CCS + hydrogen atom ([H]) | 341
C-H: C=CCC(=O)[C]=CCS + hydrogen atom ([H]) | 460
C-H: C=CCC(=O)C=[C]CS + hydrogen atom ([H]) | 452
C-H: C=CCC(=O)C=C[CH]S + hydrogen atom ([H]) | 330
S-H: C=CCC(=O)C=CC[S] + hydrogen atom ([H]) | 367

**CSc1cc(N)no1**

C-S: methyl radical ([CH3]) + Nc1cc([S])on1 | 274
C-S: C[S] + Nc1c[c]on1 | 385
C-N: CSc1c[c]no1 + amino radical ([NH2]) | 459
C-H: [CH2]Sc1cc(N)no1 + hydrogen atom ([H]) | 400
C-H: CSc1[c]c(N)no1 + hydrogen atom ([H]) | 509
N-H: CSc1cc([NH])no1 + hydrogen atom ([H]) | 395